Deprotonation enthalpies of Nc1ccc(C2=CCCC2C2CO2)cc1 (calculated, gas phase, 298.15 K, ±3 kJ/mol)

ion formed: atom | deprotonation enthalpy (kJ/mol)
[NH-]c1ccc(C2=CCCC2C2CO2)cc1: N | 1499.5